Isomers, calculated (isolated molecules, 298.15 K):

**C11H13NO (±0.01 eV)**

isomer: relative enthalpy (eV)
C=CCCO/C=C/c1ccncc1: 0.000
C=CCCO/C=C\c1ccncc1: 0.011

**C9H17NSi (±0.009 eV)**

C[Si](C)(C)/C=C/C=C\C=C\N: 0.000
C[Si](C)(C)/C=C/C=C/C=C/N: 0.007
C[Si](C)(C)/C=C/C=C/C=C\N: 0.008
C[Si](C)(C)/C=C/C=C\C=C/N: 0.021

**C6H5F3O3 (±0.01 eV)**

O=C[C@H](/C=C\C(=O)O)C(F)(F)F: 0.000
O=C[C@H](/C=C/C(=O)O)C(F)(F)F: 0.015

**C14H14N2OS (±0.03 eV)**

O=C(Nc1nccc2ccccc12)[C@H]1CCSC1: 0.000
Nc1ccc(CC(=O)SCc2ccncc2)cc1: 0.531
CSc1cccc(C(=O)N(C)c2ccccc2)n1: 0.632
CSc1c(CCc2cc[nH]c2)ccc2ocnc12: 1.057
CN(C(=O)[C@H]1CCS1)c1ccc2cnccc2c1: 1.112
Nc1ccc(CC(=S)OCc2ccncc2)cc1: 1.133
C=C[C@H](S/C=C\NC(C)=O)c1ccc(C#N)cc1: 1.459
C=C[C@H](NC(C)=O)S/C=C/c1ccc(C#N)cc1: 1.551
COc1ccc(C[C@](N)(C#N)c2cccs2)cc1: 1.584
Cc1ccc(NC(=S)NOc2ccccc2)cc1: 2.241
CNc1sccc1C#Cc1nc2c(o1)CCCC2: 2.743